Calculated conformers (gas phase, atoms numbered as in the SMILES, hydrogens last, machine-learned potential, ±0.4 kJ/mol)

CC(=O)NC/C(O)=C\CF

conformer	shape	relative energy (kJ/mol)
1	C1-C2-N4-C5 180°; C2-N4-C5-C6 75°; N4-C5-C6-O7 -75°; C5-C6-O7-H17 13°; C6-C8-C9-F10 -64°; hydrogen bond O7-H···O3 1.83 Å	0.0
2	C1-C2-N4-C5 -174°; C2-N4-C5-C6 -78°; N4-C5-C6-O7 65°; C5-C6-O7-H17 -5°; C6-C8-C9-F10 -90°; hydrogen bond O7-H···O3 1.80 Å	4.3
3	C1-C2-N4-C5 -176°; C2-N4-C5-C6 -78°; N4-C5-C6-O7 65°; C5-C6-O7-H17 -4°; C6-C8-C9-F10 -92°; hydrogen bond O7-H···O3 1.80 Å	4.4
4	C1-C2-N4-C5 173°; C2-N4-C5-C6 -86°; N4-C5-C6-O7 -69°; C5-C6-O7-H17 177°; C6-C8-C9-F10 103°	13.9

CC(=O)NC/C(O)=C/CO

conformer	shape	relative energy (kJ/mol)
1	C1-C2-N4-C5 177°; C2-N4-C5-C6 76°; N4-C5-C6-O7 -66°; C5-C6-O7-H17 6°; C6-C8-C9-O10 54°; hydrogen bond O7-H···O3 1.79 Å	0.0
2	C1-C2-N4-C5 177°; C2-N4-C5-C6 77°; N4-C5-C6-O7 -65°; C5-C6-O7-H17 5°; C6-C8-C9-O10 -116°; hydrogen bond O7-H···O3 1.81 Å	1.8
3	C1-C2-N4-C5 176°; C2-N4-C5-C6 77°; N4-C5-C6-O7 -65°; C5-C6-O7-H17 4°; C6-C8-C9-O10 113°; hydrogen bond O7-H···O3 1.80 Å	1.9
4	C1-C2-N4-C5 177°; C2-N4-C5-C6 77°; N4-C5-C6-O7 -66°; C5-C6-O7-H17 6°; C6-C8-C9-O10 130°; hydrogen bond O7-H···O3 1.82 Å	6.1
5	C1-C2-N4-C5 178°; C2-N4-C5-C6 77°; N4-C5-C6-O7 -64°; C5-C6-O7-H17 3°; C6-C8-C9-O10 -135°; hydrogen bond O7-H···O3 1.83 Å	7.1

CC(=O)NC/C(O)=C/O

conformer	shape	relative energy (kJ/mol)
1	C1-C2-N4-C5 -177°; C2-N4-C5-C6 -73°; N4-C5-C6-O7 68°; C5-C6-O7-H16 -12°; C6-C8-O9-H18 -1°; hydrogen bond O7-H···O3 1.80 Å	0.0
2	C1-C2-N4-C5 176°; C2-N4-C5-C6 74°; N4-C5-C6-O7 -68°; C5-C6-O7-H16 11°; C6-C8-O9-H18 1°; hydrogen bond O7-H···O3 1.82 Å	1.6
3	C1-C2-N4-C5 172°; C2-N4-C5-C6 -87°; N4-C5-C6-O7 -69°; C5-C6-O7-H16 176°; C6-C8-O9-H18 161°	20.1

CC(=O)NC/C(O)=C\O

conformer	shape	relative energy (kJ/mol)
1	C1-C2-N4-C5 178°; C2-N4-C5-C6 -78°; N4-C5-C6-O7 -83°; C5-C6-O7-H16 173°; C6-C8-O9-H18 -35°; hydrogen bond O9-H···O3 1.79 Å	0.0
2	C1-C2-N4-C5 -179°; C2-N4-C5-C6 79°; N4-C5-C6-O7 83°; C5-C6-O7-H16 -174°; C6-C8-O9-H18 35°; hydrogen bond O9-H···O3 1.79 Å	0.1
3	C1-C2-N4-C5 179°; C2-N4-C5-C6 71°; N4-C5-C6-O7 -77°; C5-C6-O7-H16 23°; C6-C8-O9-H18 151°; hydrogen bond O7-H···O3 1.83 Å	7.3
4	C1-C2-N4-C5 176°; C2-N4-C5-C6 73°; N4-C5-C6-O7 -72°; C5-C6-O7-H16 17°; C6-C8-O9-H18 -159°; hydrogen bond O7-H···O3 1.83 Å	9.9
5	C1-C2-N4-C5 179°; C2-N4-C5-C6 71°; N4-C5-C6-O7 -80°; C5-C6-O7-H16 26°; C6-C8-O9-H18 8°; hydrogen bond O7-H···O3 1.84 Å	19.2

CC(=O)O/C=C(/O)CC#N

conformer	shape	relative energy (kJ/mol)
1	C1-C2-O4-C5 -179°; C2-O4-C5-C6 179°; C5-C6-O7-H15 7°; C5-C6-C8-C9 -111°	0.0
2	C1-C2-O4-C5 -179°; C2-O4-C5-C6 179°; C5-C6-O7-H15 141°; C5-C6-C8-C9 -133°	0.7
3	C1-C2-O4-C5 176°; C2-O4-C5-C6 -156°; C5-C6-O7-H15 0°; C5-C6-C8-C9 53°	2.8

CC(=O)O/C=C(\O)CC#N

conformer	shape	relative energy (kJ/mol)
1	C1-C2-O4-C5 -179°; C2-O4-C5-C6 -177°; C5-C6-O7-H15 0°; C5-C6-C8-C9 -1°	0.0
2	C1-C2-O4-C5 -173°; C2-O4-C5-C6 -44°; C5-C6-O7-H15 30°; C5-C6-C8-C9 4°; hydrogen bond O7-H···O3 1.73 Å	0.3
3	C1-C2-O4-C5 179°; C2-O4-C5-C6 177°; C5-C6-O7-H15 3°; C5-C6-C8-C9 -116°	2.0
4	C1-C2-O4-C5 -175°; C2-O4-C5-C6 -43°; C5-C6-O7-H15 30°; C5-C6-C8-C9 -113°; hydrogen bond O7-H···O3 1.74 Å	5.4
5	C1-C2-O4-C5 178°; C2-O4-C5-C6 176°; C5-C6-O7-H15 152°; C5-C6-C8-C9 -132°	14.8